**Acidities, computed (isolated molecules, 298.15 K, from a machine-learned potential, ±0.02 eV)**

CC(=CCN)CO

{"ion_formed": "CC(=CCN)C[O-]", "atom": "O", "deprotonation_enthalpy_ev": 16.051}

C=CC(N)C(=O)OCCC

{"ion_formed": "C=C[C-](N)C(=O)OCCC", "atom": "C", "deprotonation_enthalpy_ev": 15.430}
{"ion_formed": "C=CC([NH-])C(=O)OCCC", "atom": "N", "deprotonation_enthalpy_ev": 16.679}

CCNS(=O)(=O)CS

{"ion_formed": "CCNS(=O)(=O)C[S-]", "atom": "S", "deprotonation_enthalpy_ev": 14.401}
{"ion_formed": "CC[N-]S(=O)(=O)CS", "atom": "N", "deprotonation_enthalpy_ev": 14.846}
{"ion_formed": "CCNS(=O)(=O)[CH-]S", "atom": "C", "deprotonation_enthalpy_ev": 15.455}

OCC1CCC(F)CC1

{"ion_formed": "[O-]CC1CCC(F)CC1", "atom": "O", "deprotonation_enthalpy_ev": 16.056}

CC(C)COC(=O)C(O)Cc1ccccc1

{"ion_formed": "CC(C)COC(=O)C([O-])Cc1ccccc1", "atom": "O", "deprotonation_enthalpy_ev": 15.773}
{"ion_formed": "CC(C)COC(=O)[C-](O)Cc1ccccc1", "atom": "C", "deprotonation_enthalpy_ev": 15.847}

CS(=O)(=O)C1CCCCC1CN

{"ion_formed": "[CH2-]S(=O)(=O)C1CCCCC1CN", "atom": "C", "deprotonation_enthalpy_ev": 15.771}
{"ion_formed": "CS(=O)(=O)[C-]1CCCCC1CN", "atom": "C", "deprotonation_enthalpy_ev": 15.934}
{"ion_formed": "CS(=O)(=O)C1CCCCC1C[NH-]", "atom": "N", "deprotonation_enthalpy_ev": 16.387}

Nc1ncccn1

{"ion_formed": "[NH-]c1ncccn1", "atom": "N", "deprotonation_enthalpy_ev": 15.699}

NNc1cccs1

{"ion_formed": "N[N-]c1cccs1", "atom": "N", "deprotonation_enthalpy_ev": 15.530}
{"ion_formed": "[NH-]Nc1cccs1", "atom": "N", "deprotonation_enthalpy_ev": 16.363}

C=CCN(C)C(=O)CC#N

{"ion_formed": "C=CCN(C)C(=O)[CH-]C#N", "atom": "C", "deprotonation_enthalpy_ev": 14.976}

CNCc1cnc(Br)o1

{"ion_formed": "C[N-]Cc1cnc(Br)o1", "atom": "N", "deprotonation_enthalpy_ev": 16.477}